**Conformers, computed (gas phase, atoms numbered as in the SMILES, hydrogens last, from a machine-learned potential, ±0.1 kcal/mol)**

**CC[C@H]1C[C@@H]1OC**

conformer: shape | ΔE (kcal/mol)
1: C1-C2-C3-C4 -157°; C4-C5-O6-C7 -151° | 0.00
2: C1-C2-C3-C4 -155°; C4-C5-O6-C7 81° | 0.16
3: C1-C2-C3-C4 82°; C4-C5-O6-C7 82° | 0.20
4: C1-C2-C3-C4 -34°; C4-C5-O6-C7 82° | 1.55
5: C1-C2-C3-C4 -38°; C4-C5-O6-C7 -151° | 1.71

**CC[C@H]1C[C@@H]1P(C)C**

1: C1-C2-C3-C4 -152°; C4-C5-P6-C7 96° | 0.00
2: C1-C2-C3-C4 84°; C4-C5-P6-C7 95° | 0.33
3: C1-C2-C3-C4 -38°; C4-C5-P6-C7 92° | 1.75
4: C1-C2-C3-C4 -153°; C4-C5-P6-C7 -136° | 1.89
5: C1-C2-C3-C4 -152°; C4-C5-P6-C7 -39° | 2.03

**CC[C@H]1C[C@H]1S(C)(=O)=O**

1: C1-C2-C3-C4 82°; C4-C5-S6-C7 141° | 0.00
2: C1-C2-C3-C4 88°; C4-C5-S6-C7 -93° | 0.56
3: C1-C2-C3-C4 -170°; C4-C5-S6-C7 146° | 0.83

**CC[C@H]1C[C@@H]1S(C)(=O)=O**

1: C1-C2-C3-C4 -150°; C4-C5-S6-C7 82° | 0.00
2: C1-C2-C3-C4 -153°; C4-C5-S6-C7 -148° | 0.11
3: C1-C2-C3-C4 87°; C4-C5-S6-C7 81° | 0.29
4: C1-C2-C3-C4 -38°; C4-C5-S6-C7 79° | 1.42
5: C1-C2-C3-C4 -37°; C4-C5-S6-C7 -146° | 1.61

**CC[C@H]1C[C@H]1c1ccc(C)cc1**

1: C1-C2-C3-C4 -155°; C4-C5-C6-C7 -4° | 0.00
2: C1-C2-C3-C4 -156°; C4-C5-C6-C7 -8° | 0.00
3: C1-C2-C3-C4 84°; C4-C5-C6-C7 -32° | 0.27
4: C1-C2-C3-C4 -10°; C4-C5-C6-C7 -40° | 2.27